Calculated bond dissociation enthalpies (isolated molecules, 298.15 K, ±2 kJ/mol)

O=c1ccoc(CCO)c1:

bond: radicals formed | bond dissociation enthalpy (kJ/mol)
- C-H: O=c1[c]coc(CCO)c1 + [H] | 487.5
- C-H: O=c1[c]c(CCO)occ1 + [H] | 485.0
- C-H: O=c1c[c]oc(CCO)c1 + [H] | 471.4
- C-C: O=c1c[c]occ1 + [CH2]CO | 446.7
- O-H: [O]CCc1cc(=O)cco1 + [H] | 444.1
- C-H: O=c1ccoc(C[CH]O)c1 + [H] | 400.4
- C-O: [CH2]Cc1cc(=O)cco1 + [OH] | 397.7
- C-H: O=c1ccoc([CH]CO)c1 + [H] | 379.9
- C-C: [CH2]c1cc(=O)cco1 + [CH2]O | 316.4

O=c1ccoc(CCl)c1:

- C-H: O=c1[c]coc(CCl)c1 + [H] | 488.2
- C-H: O=c1[c]c(CCl)occ1 + [H] | 487.0
- C-H: O=c1c[c]oc(CCl)c1 + [H] | 473.4
- C-C: O=c1c[c]occ1 + [CH2]Cl | 425.3
- C-H: O=c1ccoc([CH]Cl)c1 + [H] | 365.0
- C-Cl: [CH2]c1cc(=O)cco1 + [Cl] | 292.3

O=c1ccoc(CO)c1:

- C-H: O=c1[c]coc(CO)c1 + [H] | 487.4
- C-H: O=c1[c]c(CO)occ1 + [H] | 487.2
- C-H: O=c1c[c]oc(CO)c1 + [H] | 471.8
- O-H: [O]Cc1cc(=O)cco1 + [H] | 443.3
- C-C: O=c1c[c]occ1 + [CH2]O | 423.6
- C-H: O=c1ccoc([CH]O)c1 + [H] | 339.5
- C-O: [CH2]c1cc(=O)cco1 + [OH] | 338.1